# Computed bond dissociation enthalpy by substituent (gas phase, 298.15 K, ±0.03 eV)

substituent: molecule; product; bond dissociation enthalpy (eV)
dimethylamino: CCc1ccc2c(N(C)C)c[nH]c2c1; CCc1ccc2c(N(C)C)[c][nH]c2c1 + [H]; 4.754
hydroxy: CCc1ccc2c(O)c[nH]c2c1; CCc1ccc2c(O)[c][nH]c2c1 + [H]; 4.851
methoxy: CCc1ccc2c(OC)c[nH]c2c1; CCc1ccc2c(OC)[c][nH]c2c1 + [H]; 4.939
tert-butyl: CCc1ccc2c(C(C)(C)C)c[nH]c2c1; CCc1ccc2c(C(C)(C)C)[c][nH]c2c1 + [H]; 5.144
acetyl: CCc1ccc2c(C(C)=O)c[nH]c2c1; CCc1ccc2c(C(C)=O)[c][nH]c2c1 + [H]; 5.148
isopropyl: CCc1ccc2c(C(C)C)c[nH]c2c1; CCc1ccc2c(C(C)C)[c][nH]c2c1 + [H]; 5.149
phenyl: CCc1ccc2c(-c3ccccc3)c[nH]c2c1; CCc1ccc2c(-c3ccccc3)[c][nH]c2c1 + [H]; 5.165
cyclopropyl: CCc1ccc2c(C3CC3)c[nH]c2c1; CCc1ccc2c(C3CC3)[c][nH]c2c1 + [H]; 5.167
hydroxymethyl: CCc1ccc2c(CO)c[nH]c2c1; CCc1ccc2c(CO)[c][nH]c2c1 + [H]; 5.168
benzyl: CCc1ccc2c(Cc3ccccc3)c[nH]c2c1; CCc1ccc2c(Cc3ccccc3)[c][nH]c2c1 + [H]; 5.169
vinyl: C=Cc1c[nH]c2cc(CC)ccc12; C=Cc1[c][nH]c2cc(CC)ccc12 + [H]; 5.173
formyl: CCc1ccc2c(C=O)c[nH]c2c1; CCc1ccc2c(C=O)[c][nH]c2c1 + [H]; 5.179
methylthio: CCc1ccc2c(SC)c[nH]c2c1; CCc1ccc2c(SC)[c][nH]c2c1 + [H]; 5.202
ethynyl: C#Cc1c[nH]c2cc(CC)ccc12; C#Cc1[c][nH]c2cc(CC)ccc12 + [H]; 5.207
methoxycarbonyl: CCc1ccc2c(C(=O)OC)c[nH]c2c1; CCc1ccc2c(C(=O)OC)[c][nH]c2c1 + [H]; 5.210
carboxy: CCc1ccc2c(C(=O)O)c[nH]c2c1; CCc1ccc2c(C(=O)O)[c][nH]c2c1 + [H]; 5.217
cyano: CCc1ccc2c(C#N)c[nH]c2c1; CCc1ccc2c(C#N)[c][nH]c2c1 + [H]; 5.230
trifluoromethyl: CCc1ccc2c(C(F)(F)F)c[nH]c2c1; CCc1ccc2c(C(F)(F)F)[c][nH]c2c1 + [H]; 5.234
fluoro: CCc1ccc2c(F)c[nH]c2c1; CCc1ccc2c(F)[c][nH]c2c1 + [H]; 5.236
chloro: CCc1ccc2c(Cl)c[nH]c2c1; CCc1ccc2c(Cl)[c][nH]c2c1 + [H]; 5.238

methyl: CC(N)C(=O)OCC(C)(C)C; CC(N)[C]=O + CC(C)(C)C[O]; 4.285
tert-butyl: CC(C)(C)COC(=O)C(N)C(C)(C)C; CC(C)(C)C[O] + CC(C)(C)C(N)[C]=O; 4.294
ethyl: CCC(N)C(=O)OCC(C)(C)C; CCC(N)[C]=O + CC(C)(C)C[O]; 4.295
benzyl: CC(C)(C)COC(=O)C(N)Cc1ccccc1; CC(C)(C)C[O] + NC([C]=O)Cc1ccccc1; 4.318
cyclopropyl: CC(C)(C)COC(=O)C(N)C1CC1; CC(C)(C)C[O] + NC([C]=O)C1CC1; 4.319
methoxycarbonyl: COC(=O)C(N)C(=O)OCC(C)(C)C; COC(=O)C(N)[C]=O + CC(C)(C)C[O]; 4.320
ethynyl: C#CC(N)C(=O)OCC(C)(C)C; C#CC(N)[C]=O + CC(C)(C)C[O]; 4.330
fluoro: CC(C)(C)COC(=O)C(N)F; CC(C)(C)C[O] + NC(F)[C]=O; 4.349
formyl: CC(C)(C)COC(=O)C(N)C=O; CC(C)(C)C[O] + NC([C]=O)C=O; 4.349
acetyl: CC(=O)C(N)C(=O)OCC(C)(C)C; CC(=O)C(N)[C]=O + CC(C)(C)C[O]; 4.354
methylthio: CSC(N)C(=O)OCC(C)(C)C; CSC(N)[C]=O + CC(C)(C)C[O]; 4.359
acetoxy: CC(=O)OC(N)C(=O)OCC(C)(C)C; CC(=O)OC(N)[C]=O + CC(C)(C)C[O]; 4.371
trifluoromethyl: CC(C)(C)COC(=O)C(N)C(F)(F)F; CC(C)(C)C[O] + NC([C]=O)C(F)(F)F; 4.372
mercapto: CC(C)(C)COC(=O)C(N)S; CC(C)(C)C[O] + NC(S)[C]=O; 4.379
cyano: CC(C)(C)COC(=O)C(N)C#N; CC(C)(C)C[O] + N#CC(N)[C]=O; 4.385
hydroxy: CC(C)(C)COC(=O)C(N)O; CC(C)(C)C[O] + NC(O)[C]=O; 4.401
acetamido: CC(=O)NC(N)C(=O)OCC(C)(C)C; CC(=O)NC(N)[C]=O + CC(C)(C)C[O]; 4.404
carbamoyl: CC(C)(C)COC(=O)C(N)C(N)=O; CC(C)(C)C[O] + NC(=O)C(N)[C]=O; 4.408
bromo: CC(C)(C)COC(=O)C(N)Br; CC(C)(C)C[O] + NC(Br)[C]=O; 4.417
nitro: CC(C)(C)COC(=O)C(N)[N+](=O)[O-]; CC(C)(C)C[O] + NC([C]=O)[N+](=O)[O-]; 4.440